Computed conformers (gas phase, atoms numbered as in the SMILES, hydrogens last, machine-learned potential, ±0.4 kJ/mol)

CC(=O)ON1CC[C@@H](C2CC2)CC1=O:

conformer: shape, ΔE (kJ/mol)
1: C1-C2-O4-N5 169°; C2-O4-N5-C6 84°; C7-C8-C9-C10 -155°, 0.00
2: C1-C2-O4-N5 -171°; C2-O4-N5-C6 -130°; C7-C8-C9-C10 -84°, 6.15
3: C1-C2-O4-N5 -170°; C2-O4-N5-C6 -84°; C7-C8-C9-C10 102°, 6.27
4: C1-C2-O4-N5 171°; C2-O4-N5-C6 85°; C7-C8-C9-C10 79°, 6.95
5: C1-C2-O4-N5 -170°; C2-O4-N5-C6 -125°; C7-C8-C9-C10 77°, 12.66

CC(C)(C)[C@@H]1CCN(CN)C(=O)C1:

1: C1-C2-C5-C6 175°; C7-N8-C9-N10 92°; N8-C9-N10-H30 62°, 0.00
2: C1-C2-C5-C6 -67°; C7-N8-C9-N10 -108°; N8-C9-N10-H30 -61°, 0.61
3: C1-C2-C5-C6 176°; C7-N8-C9-N10 81°; N8-C9-N10-H30 78°, 2.13
4: C1-C2-C5-C6 -67°; C7-N8-C9-N10 -82°; N8-C9-N10-H30 168°, 2.87